Conformers, computed (isolated molecules, atoms numbered as in the SMILES, hydrogens last, ±0.004 eV)

**c1ccc(CSC[C@@H]2CO2)cc1**

conformer  shape                                                                   ΔE (eV)
1          C3-C4-C5-S6 109°; C4-C5-S6-C7 -62°; C5-S6-C7-C8 -74°; S6-C7-C8-C9 149°  0.000
2          C3-C4-C5-S6 -106°; C4-C5-S6-C7 51°; C5-S6-C7-C8 75°; S6-C7-C8-C9 25°    0.020
3          C3-C4-C5-S6 -135°; C4-C5-S6-C7 58°; C5-S6-C7-C8 68°; S6-C7-C8-C9 -104°  0.048
4          C3-C4-C5-S6 68°; C4-C5-S6-C7 60°; C5-S6-C7-C8 -91°; S6-C7-C8-C9 -91°    0.069
5          C3-C4-C5-S6 112°; C4-C5-S6-C7 -55°; C5-S6-C7-C8 -72°; S6-C7-C8-C9 -92°  0.081

**CCc1ncc(SC)c(OC)n1**

conformer  shape                                                    ΔE (eV)
1          C1-C2-C3-N4 -104°; C5-C6-S7-C8 0°; C6-C9-O10-C11 180°    0.000
2          C1-C2-C3-N4 -98°; C5-C6-S7-C8 121°; C6-C9-O10-C11 -179°  0.014
3          C1-C2-C3-N4 -99°; C5-C6-S7-C8 -120°; C6-C9-O10-C11 179°  0.014
4          C1-C2-C3-N4 109°; C5-C6-S7-C8 -119°; C6-C9-O10-C11 178°  0.015

**CN(C)[C@@]1(S)C[C@@](Cl)(C(=O)OCB(O)O)CCO1**

conformer  shape                                                                                                                                                                        ΔE (eV)
1          C1-N2-C4-S5 165°; N2-C4-S5-H25 -42°; C6-C7-C9-O10 122°; C7-C9-O11-C12 -180°; C9-O11-C12-B13 163°; N2 on C4 equatorial; S5 on C4 axial; Cl8 on C7 axial; C9 on C7 equatorial  0.000
2          C1-N2-C4-S5 176°; N2-C4-S5-H25 -74°; C6-C7-C9-O10 -31°; C7-C9-O11-C12 178°; C9-O11-C12-B13 -177°                                                                             0.120
3          C1-N2-C4-S5 60°; N2-C4-S5-H25 62°; C6-C7-C9-O10 137°; C7-C9-O11-C12 -170°; C9-O11-C12-B13 77°                                                                                0.141
4          C1-N2-C4-S5 -73°; N2-C4-S5-H25 150°; C6-C7-C9-O10 137°; C7-C9-O11-C12 -179°; C9-O11-C12-B13 53°; N2 on C4 equatorial; S5 on C4 axial; Cl8 on C7 axial; C9 on C7 equatorial   0.222

**COCOc1nncc(NC(=O)NCSc2ccncc2OC)n1**

conformer  shape                                                                                                                              ΔE (eV)
1          C1-O2-C3-O4 -177°; O2-C3-O4-C5 177°; C3-O4-C5-N6 4°; C8-C9-N10-C11 -168°; C9-N10-C11-O12 168°; hydrogen bond N13-H···N24 1.87 Å    0.000
2          C1-O2-C3-O4 68°; O2-C3-O4-C5 70°; C3-O4-C5-N6 171°; C8-C9-N10-C11 160°; C9-N10-C11-O12 -167°; hydrogen bond N13-H···N24 1.92 Å     0.020
3          C1-O2-C3-O4 -67°; O2-C3-O4-C5 -78°; C3-O4-C5-N6 -12°; C8-C9-N10-C11 5°; C9-N10-C11-O12 -2°                                         0.103
4          C1-O2-C3-O4 -67°; O2-C3-O4-C5 -71°; C3-O4-C5-N6 -172°; C8-C9-N10-C11 -162°; C9-N10-C11-O12 169°; hydrogen bond N13-H···N24 1.92 Å  0.110
5          C1-O2-C3-O4 -129°; O2-C3-O4-C5 73°; C3-O4-C5-N6 7°; C8-C9-N10-C11 -4°; C9-N10-C11-O12 1°                                           0.138

**CSCNC(=O)NCCN**

conformer  shape                                                                                                                   ΔE (eV)
1          C1-S2-C3-N4 -67°; S2-C3-N4-C5 96°; C3-N4-C5-O6 9°; N4-C5-N7-C8 -27°; C5-N7-C8-C9 103°; hydrogen bond N4-H···N10 2.09 Å  0.000
2          C1-S2-C3-N4 65°; S2-C3-N4-C5 -97°; C3-N4-C5-O6 -15°; N4-C5-N7-C8 167°; C5-N7-C8-C9 174°                                 0.004
3          C1-S2-C3-N4 -66°; S2-C3-N4-C5 97°; C3-N4-C5-O6 14°; N4-C5-N7-C8 174°; C5-N7-C8-C9 163°                                  0.032
4          C1-S2-C3-N4 58°; S2-C3-N4-C5 82°; C3-N4-C5-O6 161°; N4-C5-N7-C8 -173°; C5-N7-C8-C9 -171°                                0.080
5          C1-S2-C3-N4 68°; S2-C3-N4-C5 -180°; C3-N4-C5-O6 -157°; N4-C5-N7-C8 168°; C5-N7-C8-C9 176°                               0.154

**NC(=O)CSCCCO**

conformer  shape                                                                                                                       ΔE (eV)
1          H10-N1-C2-O3 10°; N1-C2-C4-S5 75°; C2-C4-S5-C6 52°; C4-S5-C6-C7 87°; S5-C6-C7-C8 -69°; hydrogen bond O9-H···O3 1.92 Å       0.000
2          H10-N1-C2-O3 -163°; N1-C2-C4-S5 -54°; C2-C4-S5-C6 -81°; C4-S5-C6-C7 65°; S5-C6-C7-C8 -124°; hydrogen bond O9-H···O3 1.93 Å  0.046
3          H10-N1-C2-O3 -167°; N1-C2-C4-S5 -48°; C2-C4-S5-C6 -56°; C4-S5-C6-C7 -59°; S5-C6-C7-C8 -60°                                  0.070
4          H10-N1-C2-O3 168°; N1-C2-C4-S5 43°; C2-C4-S5-C6 59°; C4-S5-C6-C7 65°; S5-C6-C7-C8 63°                                       0.074
5          H10-N1-C2-O3 10°; N1-C2-C4-S5 85°; C2-C4-S5-C6 56°; C4-S5-C6-C7 68°; S5-C6-C7-C8 -159°; hydrogen bond O9-H···O3 1.99 Å      0.086